## Calculated isomers (gas phase, 298.15 K)

### C14H17Cl (±1 kJ/mol)

isomer: relative enthalpy (kJ/mol)
- CC(C)/C=C(\c1ccc(Cl)cc1)C1CC1: 2
- CC(C)/C=C(/c1ccc(Cl)cc1)C1CC1: 0

### C11H16O2 (±2 kJ/mol)

- COCC[C@H](O)Cc1ccccc1: 0
- COC[C@@H]1C=C[C@@H](CC(C)=O)C=C1: 85

### C13H18S (±1 kJ/mol)

- CC(C)(C)/C=C(/c1cccs1)C1CC1: 6
- CC(C)(C)/C=C(\c1cccs1)C1CC1: 0